Geometry (calculated, gas phase, Å, at the energy minimum)

32
C12H17BrO2
C -0.9013 -1.7798 1.3775
H 2.2980 1.6078 1.7970
H 0.7870 -2.3840 -0.6713
H -2.1309 3.3573 -0.0669
O 3.7855 1.0232 -0.1503
H 0.2597 0.4051 2.5217
Br -2.6199 -2.1930 -1.5065
C 2.2652 -0.8402 -0.5328
C 4.5466 0.5904 -1.2599
H -2.1792 2.5154 -1.6309
C -2.2485 -0.5973 -0.4338
H 3.9506 0.5950 -2.1743
H -4.3089 0.0098 -0.3911
H -3.4104 0.5848 -1.8086
C 2.6843 0.2882 0.1623
H -3.0469 -1.4733 1.3463
H -0.8983 -1.9710 2.4519
H -1.2930 -0.2479 -0.8175
C -2.1406 -0.9511 1.0333
C 1.1127 -1.5115 -0.1188
C 0.3717 -1.0855 0.9754
C -2.0835 2.3853 -0.5489
H 5.3630 1.2981 -1.3571
H 4.9494 -0.4106 -1.0963
C -3.3532 0.4075 -0.7298
O -3.1568 1.6205 -0.0375
H -2.1091 -0.0032 1.5772
C 0.8151 0.0514 1.6616
H -1.1130 1.9317 -0.3308
C 1.9518 0.7327 1.2659
H 2.8138 -1.2084 -1.3857
H -0.9608 -2.7476 0.8789

Structure: COC[C@H](Br)CCc1ccc(OC)cc1

19
C4H10BBrO3
H 1.2678 -1.2913 1.9137
H 1.3979 0.9511 -2.0894
C -0.5376 -1.4008 0.7190
H 0.1716 2.2233 -1.8844
O -2.0828 -0.5487 -1.2208
O 0.4015 1.0220 -0.2775
H -1.5599 -1.1727 -1.7313
H 1.7501 2.3732 -1.0801
Br 0.2120 -2.6338 -0.6216
O -2.3164 0.3296 0.9476
H 0.0984 0.0122 2.1527
H -3.0006 0.8440 0.5153
H -1.0014 -2.0701 1.4412
C 0.9682 1.6746 -1.3908
B -1.6603 -0.4766 0.0678
H 2.0473 0.9020 0.9673
C 0.5779 -0.6200 1.4017
C 1.3469 0.2509 0.4339
H 1.9193 -0.3690 -0.2642

Structure: COCC[C@H](Br)B(O)O